Distorted molecules: calculated positions (Å) and forces (kcal/mol/Å, ±0.2); atoms in the order of the SMILES, hydrogens last

## C=C(/C=C/C(=O)O)C1CCC1

Energy above the relaxed shape: 129.2 kcal/mol

| atom | x (Å) | y (Å) | z (Å) | Fx (kcal/mol/Å) | Fy (kcal/mol/Å) | Fz (kcal/mol/Å) |
| --- | --- | --- | --- | --- | --- | --- |
| C1 | 0.732 | 0.159 | 2.277 | 226.3 | 0.1 | 444.2 |
| C2 | 0.352 | 0.166 | 1.204 | -164.0 | 43.4 | -473.4 |
| C3 | 0.862 | 1.216 | 0.177 | 64.5 | 50.6 | 73.0 |
| C4 | 0.492 | 1.675 | -1.011 | -48.5 | -39.1 | -11.3 |
| C5 | 1.107 | 2.778 | -1.699 | 136.2 | 106.1 | 106.5 |
| O6 | 2.048 | 3.636 | -1.269 | -93.2 | -101.9 | -32.5 |
| O7 | 0.633 | 2.958 | -2.849 | -48.5 | -16.6 | -78.4 |
| C8 | -0.761 | -0.750 | 0.564 | 96.9 | 144.1 | -30.4 |
| C9 | -1.247 | -1.875 | 1.270 | -160.6 | 44.4 | -99.8 |
| C10 | -1.314 | -2.526 | -0.157 | -55.5 | -13.6 | -29.6 |
| C11 | -0.246 | -1.422 | -0.691 | -5.7 | -64.8 | 0.0 |
| H12 | 1.711 | 0.796 | 2.762 | -69.6 | -34.7 | -37.0 |
| H13 | 0.493 | -0.695 | 2.897 | -8.7 | 6.2 | 15.7 |
| H14 | 1.759 | 1.961 | 0.599 | -49.1 | -51.6 | -17.9 |
| H15 | -0.356 | 1.230 | -1.585 | 18.4 | 7.8 | 11.7 |
| H16 | 1.199 | 3.547 | -3.321 | 12.7 | 24.2 | -8.7 |
| H17 | -1.474 | -0.045 | 0.167 | -21.0 | 3.1 | 11.7 |
| H18 | -0.614 | -2.177 | 1.891 | 122.8 | -78.7 | 111.3 |
| H19 | -2.110 | -1.479 | 1.828 | -7.4 | -29.4 | -4.4 |
| H20 | -1.159 | -3.576 | -0.211 | 23.2 | -21.6 | 0.2 |
| H21 | -2.394 | -2.536 | -0.710 | 54.9 | 22.4 | 32.6 |
| H22 | 0.829 | -1.775 | -0.505 | -34.2 | 7.5 | -16.9 |
| H23 | -0.443 | -1.020 | -1.729 | 10.5 | -8.0 | 33.3 |

Bond to hydrogen, length, relaxed length, force on H away from its neighbour:
C1–H12 1.265 1.081 -85.5
C1–H13 1.082 1.080 6.0
C3–H14 1.240 1.084 -72.6
C4–H15 1.117 1.079 -23.1
O7–H16 0.943 0.965 27.1
C8–H17 1.078 1.093 11.6
C9–H18 0.937 1.090 182.1
C9–H19 1.101 1.088 -7.0
C10–H20 1.063 1.087 24.7
C10–H21 1.213 1.088 -63.9
C11–H22 1.147 1.091 -37.1
C11–H23 1.130 1.088 -35.3

## O=C(O)CCOCCCO

Energy above the relaxed shape: 147.4 kcal/mol

| atom | x (Å) | y (Å) | z (Å) | Fx (kcal/mol/Å) | Fy (kcal/mol/Å) | Fz (kcal/mol/Å) |
| --- | --- | --- | --- | --- | --- | --- |
| O1 | 0.123 | -1.319 | 1.796 | -91.7 | 23.5 | -69.6 |
| C2 | -1.062 | -1.374 | 1.321 | 67.5 | -90.7 | 122.1 |
| O3 | -2.022 | -1.691 | 2.413 | -36.7 | 0.1 | -162.6 |
| C4 | -1.538 | -1.884 | -0.097 | 38.5 | 227.7 | 69.1 |
| C5 | -0.513 | -1.466 | -1.019 | 103.4 | 78.5 | 36.3 |
| O6 | -0.426 | 0.144 | -0.937 | 16.0 | -85.4 | -24.0 |
| C7 | 0.846 | 0.590 | -1.552 | -6.4 | 29.0 | 327.9 |
| C8 | 0.935 | 2.066 | -0.989 | 118.6 | -71.6 | 19.6 |
| C9 | 0.786 | 2.240 | 0.532 | -57.8 | -284.7 | -63.0 |
| O10 | 1.626 | 1.242 | 1.318 | 165.6 | 342.0 | -109.5 |
| H11 | -1.606 | -1.433 | 3.159 | 55.8 | 29.2 | 87.8 |
| H12 | -1.596 | -2.810 | -0.062 | -28.6 | -195.0 | 13.1 |
| H13 | -2.402 | -1.294 | -0.232 | -33.3 | -2.5 | -14.9 |
| H14 | 0.575 | -1.909 | -0.794 | -54.8 | 25.9 | -4.0 |
| H15 | -0.745 | -1.715 | -1.969 | -16.7 | -13.1 | -74.7 |
| H16 | 0.819 | 0.522 | -2.450 | -6.1 | -15.3 | -252.8 |
| H17 | 1.655 | 0.023 | -1.056 | -5.7 | -0.2 | -13.5 |
| H18 | 0.246 | 2.468 | -1.580 | -66.7 | 67.8 | -41.4 |
| H19 | 1.999 | 2.416 | -1.240 | -36.0 | -4.0 | -1.1 |
| H20 | -0.227 | 1.985 | 0.760 | -14.6 | 11.3 | 11.4 |
| H21 | 1.087 | 3.061 | 0.761 | 73.8 | 221.0 | 71.8 |
| H22 | 1.239 | 0.569 | 1.502 | -184.1 | -293.4 | 71.7 |

Bond to hydrogen, length, relaxed length, force on H away from its neighbour:
O3–H11 0.892 0.966 107.9
C4–H12 0.928 1.092 196.8
C4–H13 1.055 1.088 27.8
C5–H14 1.196 1.094 -60.2
C5–H15 1.009 1.094 77.4
C7–H16 0.901 1.095 253.3
C7–H17 1.105 1.094 -10.1
C8–H18 0.993 1.092 98.4
C8–H19 1.148 1.091 -34.3
C9–H20 1.069 1.091 13.6
C9–H21 0.904 1.089 243.5
O10–H22 0.798 0.963 353.3

## O=C(O)/C(COC(F)(F)F)=N\O

Energy above the relaxed shape: 113.8 kcal/mol

| atom | x (Å) | y (Å) | z (Å) | Fx (kcal/mol/Å) | Fy (kcal/mol/Å) | Fz (kcal/mol/Å) |
| --- | --- | --- | --- | --- | --- | --- |
| O1 | 2.129 | 0.379 | 0.008 | 171.4 | -117.7 | -1.1 |
| C2 | 1.487 | 1.272 | -0.094 | -278.5 | 167.9 | -0.4 |
| O3 | 1.308 | 2.432 | -0.649 | 188.6 | -8.4 | -61.2 |
| C4 | -0.104 | 0.954 | 0.320 | 72.7 | -115.3 | 23.4 |
| C5 | -0.031 | -0.503 | 0.499 | -130.7 | -52.2 | -23.3 |
| O6 | -0.328 | -1.189 | -0.779 | 40.4 | -59.9 | -12.1 |
| C7 | -0.282 | -2.613 | -0.763 | 112.4 | 53.0 | 6.0 |
| F8 | 0.995 | -3.201 | -0.146 | -60.7 | 43.3 | -41.0 |
| F9 | -0.193 | -2.984 | -2.084 | -31.5 | 0.9 | 70.5 |
| F10 | -1.140 | -3.090 | 0.083 | -27.3 | -16.5 | -28.5 |
| N11 | -1.258 | 1.297 | 0.634 | 7.2 | 110.0 | -16.2 |
| O12 | -1.031 | 2.829 | 0.450 | 38.1 | -39.1 | -0.4 |
| H13 | 0.578 | 2.961 | -0.577 | -84.0 | 24.0 | 31.0 |
| H14 | 0.602 | -1.007 | 1.111 | 68.7 | -19.5 | 22.7 |
| H15 | -0.966 | -0.733 | 0.976 | -14.7 | -0.5 | 20.4 |
| H16 | -1.862 | 3.173 | 0.566 | -72.2 | 30.1 | 10.1 |

Bond to hydrogen, length, relaxed length, force on H away from its neighbour:
O3–H13 0.904 0.967 84.3
C5–H14 1.015 1.088 66.2
C5–H15 1.075 1.087 22.0
O12–H16 0.907 0.960 78.9